**Conformers of NS(=O)(=O)c1ccncc1N[C@@H](O)/C=N/O (computed, isolated molecules, atoms numbered as in the SMILES, hydrogens last, ±0.4 kJ/mol)**

conformer,shape,ΔE (kJ/mol)
1,H17-N1-S2-O3 172°; N1-S2-C5-C6 126°; C9-C10-N11-C12 104°; C10-N11-C12-O13 130°; N11-C12-O13-H24 -80°; hydrogen bond N11-H···N15 2.15 Å; hydrogen bond O13-H···O3 1.95 Å,0.00
2,H17-N1-S2-O3 45°; N1-S2-C5-C6 112°; C9-C10-N11-C12 4°; C10-N11-C12-O13 62°; N11-C12-O13-H24 105°; hydrogen bond N11-H···O4 2.09 Å; hydrogen bond O13-H···N15 2.08 Å,1.69
3,H17-N1-S2-O3 4°; N1-S2-C5-C6 108°; C9-C10-N11-C12 -6°; C10-N11-C12-O13 68°; N11-C12-O13-H24 56°; hydrogen bond N11-H···O3 2.07 Å,6.38
4,H17-N1-S2-O3 8°; N1-S2-C5-C6 107°; C9-C10-N11-C12 4°; C10-N11-C12-O13 64°; N11-C12-O13-H24 100°; hydrogen bond N11-H···O3 2.05 Å; hydrogen bond O13-H···N15 2.11 Å,6.76
5,H17-N1-S2-O3 11°; N1-S2-C5-C6 105°; C9-C10-N11-C12 4°; C10-N11-C12-O13 64°; N11-C12-O13-H24 52°; hydrogen bond N11-H···O3 2.00 Å,14.41